Acidities, calculated (isolated molecules, 298.15 K, machine-learned potential, ±0.5 kcal/mol)

OCCC1CN1

ion formed   atom  deprotonation enthalpy (kcal/mol)
[O-]CCC1CN1  O     368.7
OCCC1C[N-]1  N     374.2

COC(=O)CSCC#N

ion formed         atom  deprotonation enthalpy (kcal/mol)
COC(=O)[CH-]SCC#N  C     348.0
COC(=O)CS[CH-]C#N  C     350.8

CSc1c[nH]c2cc(NC(C)=O)ccc12

ion formed                        atom  deprotonation enthalpy (kcal/mol)
CSc1c[n-]c2cc(NC(C)=O)ccc12       N     337.5
CSc1c[nH]c2cc([N-]C(C)=O)ccc12    N     347.2
[CH2-]C(=O)Nc1ccc2c(SC)c[nH]c2c1  C     366.5

CC(C)C(O)CC(=O)CCC(=O)O

ion formed                   atom  deprotonation enthalpy (kcal/mol)
CC(C)C(O)CC(=O)CCC(=O)[O-]   O     332.3
CC(C)C(O)CC(=O)[CH-]CC(=O)O  C     337.6
CC(C)C(O)[CH-]C(=O)CCC(=O)O  C     352.4
CC(C)C([O-])CC(=O)CCC(=O)O   O     353.4
CC(C)C(O)CC(=O)C[CH-]C(=O)O  C     353.9

CC(=O)OC1CCC(OC(C)=O)CC1

ion formed                     atom  deprotonation enthalpy (kcal/mol)
[CH2-]C(=O)OC1CCC(OC(C)=O)CC1  C     368.7

NC(=O)C1CCCC1O

ion formed          atom  deprotonation enthalpy (kcal/mol)
[NH-]C(=O)C1CCCC1O  N     349.8
NC(=O)C1CCCC1[O-]   O     354.3
NC(=O)[C-]1CCCC1O   C     365.8

CN(CO)C(=O)C[N+](=O)[O-]

ion formed                    atom  deprotonation enthalpy (kcal/mol)
CN(CO)C(=O)[CH-][N+](=O)[O-]  C     331.3
CN(C[O-])C(=O)C[N+](=O)[O-]   O     347.9